Tautomers, calculated (gas phase, 298.15 K, ±0.4 kcal/mol)

tautomer A	tautomer B	ΔH (A to B) (kcal/mol)	ΔG (A to B) (kcal/mol)
N#CN1CCC(C=O)C1	N#CN1CCC(=CO)C1	7.5	7.4